## Effects of one substituent (calculated, gas phase, 298.15 K, machine-learned potential, ±3 kJ/mol)

### Bond dissociation enthalpy

| substituent | molecule | product | bond dissociation enthalpy (kJ/mol) |
| --- | --- | --- | --- |
| methylthio | CSc1ccncc1Cc1ccccc1 | CSc1[c]cncc1Cc1ccccc1 + [H] | 469.6 |
| carbamoyl | NC(=O)c1ccncc1Cc1ccccc1 | NC(=O)c1[c]cncc1Cc1ccccc1 + [H] | 470.9 |
| methyl | Cc1ccncc1Cc1ccccc1 | Cc1[c]cncc1Cc1ccccc1 + [H] | 472.5 |
| formyl | O=Cc1ccncc1Cc1ccccc1 | O=Cc1[c]cncc1Cc1ccccc1 + [H] | 474.8 |
| carboxy | O=C(O)c1ccncc1Cc1ccccc1 | O=C(O)c1[c]cncc1Cc1ccccc1 + [H] | 476.6 |

| substituent | molecule | product | bond dissociation enthalpy (kJ/mol) |
| --- | --- | --- | --- |
| bromo | Cc1cccc(Br)c1 | Cc1c[c]cc(Br)c1 + [H] | 471.2 |
| 4-(trifluoromethyl)phenyl | Cc1cccc(-c2ccc(C(F)(F)F)cc2)c1 | Cc1c[c]cc(-c2ccc(C(F)(F)F)cc2)c1 + [H] | 471.4 |
| difluoromethyl | Cc1cccc(C(F)F)c1 | Cc1c[c]cc(C(F)F)c1 + [H] | 472.2 |
| peroxycarboxy | Cc1cccc(C(=O)OO)c1 | Cc1c[c]cc(C(=O)OO)c1 + [H] | 473.4 |
| nitro | Cc1cccc([N+](=O)[O-])c1 | Cc1c[c]cc([N+](=O)[O-])c1 + [H] | 474.1 |

### Oxime formation with NO

| substituent | molecule | product | reaction enthalpy (kJ/mol) |
| --- | --- | --- | --- |
| chloro | O=C(CCl)CB(O)O | ON=C(CCl)CB(O)O + O | -49.1 |
| hydroxymethyl | O=C(CCO)CB(O)O | OCCC(CB(O)O)=NO + O | -45.9 |
| chloromethyl | O=C(CCCl)CB(O)O | ON=C(CCCl)CB(O)O + O | -41.6 |
| methyl | CCC(=O)CB(O)O | CCC(CB(O)O)=NO + O | -41.1 |
| hydroxy | O=C(CO)CB(O)O | OCC(CB(O)O)=NO + O | -30.6 |